Electron affinities of radicals, computed (isolated molecules, 298.15 K, machine-learned potential, ±0.5 kcal/mol)

radical: anion; electron affinity (kcal/mol)
[CH2]C(=O)NC1CCN(C(=O)O)C1: [CH2-]C(=O)NC1CCN(C(=O)O)C1; 43.1
[CH2]C(=O)NC1CCN(Br)C1: [CH2-]C(=O)NC1CCN(Br)C1; 43.2
[CH2]C(=O)N1CCC([N+](=O)[O-])C1: [CH2-]C(=O)N1CCC([N+](=O)[O-])C1; 44.4
[CH2]C(=O)NC1CCN(C#N)C1: [CH2-]C(=O)NC1CCN(C#N)C1; 45.6
CC(=O)[N]C1CCN(Br)C1: CC(=O)[N-]C1CCN(Br)C1; 69.2
CC(=O)[N]C1CCN(C(=O)O)C1: CC(=O)[N-]C1CCN(C(=O)O)C1; 71.5
CC(=O)[N]C1CCN(C#N)C1: CC(=O)[N-]C1CCN(C#N)C1; 75.8
CC(=O)NC1CCN(C([O])=O)C1: CC(=O)NC1CCN(C(=O)[O-])C1; 82.3